Bond dissociation enthalpies, computed (gas phase, 298.15 K, some bonds left out, ±0.5 kcal/mol)

CCC(=O)C=CCF

bond	radicals formed	bond dissociation enthalpy (kcal/mol)
C-H	CCC(=O)C=C[CH]F + hydrogen atom, [H]	81.1
C-C	ethyl radical, [CH2]C + O=[C]C=CCF	84.0
C-C	methyl radical, [CH3] + [CH2]C(=O)C=CCF	84.1
C-H	C[CH]C(=O)C=CCF + hydrogen atom, [H]	90.6
C-F	[CH2]C=CC(=O)CC + fluorine atom, [F]	94.5
C-C	CC[C]=O + [CH]=CCF	97.0
C-H	[CH2]CC(=O)C=CCF + hydrogen atom, [H]	101.6
C-C	[CH]=CC(=O)CC + [CH2]F	102.3
C-H	CCC(=O)C=[C]CF + hydrogen atom, [H]	110.2
C-H	CCC(=O)[C]=CCF + hydrogen atom, [H]	111.5

c1ccc(C2CC2c2ccco2)cc1

bond	radicals formed	bond dissociation enthalpy (kcal/mol)
C-H	c1ccc(C2C[C]2c2ccco2)cc1 + hydrogen atom, [H]	94.8
C-H	c1ccc([C]2CC2c2ccco2)cc1 + hydrogen atom, [H]	97.7
C-H	[CH]1C(c2ccccc2)C1c1ccco1 + hydrogen atom, [H]	107.6
C-C	phenyl radical, [c]1ccccc1 + [CH]1CC1c1ccco1	111.6
C-H	[c]1ccccc1C1CC1c1ccco1 + hydrogen atom, [H]	111.7
C-H	[c]1cccc(C2CC2c2ccco2)c1 + hydrogen atom, [H]	112.5
C-H	[c]1ccc(C2CC2c2ccco2)cc1 + hydrogen atom, [H]	112.5
C-H	[c]1coc(C2CC2c2ccccc2)c1 + hydrogen atom, [H]	119.4
C-H	[c]1ccc(C2CC2c2ccccc2)o1 + hydrogen atom, [H]	119.6
C-H	[c]1ccoc1C1CC1c1ccccc1 + hydrogen atom, [H]	119.8
C-C	[CH]1CC1c1ccccc1 + [c]1ccco1	120.5

CC(C)(C)C1CCN(C(F)(F)F)C1

bond	radicals formed	bond dissociation enthalpy (kcal/mol)
C-C	tert-butyl radical, C[C](C)C + FC(F)(F)N1C[CH]CC1	83.5
C-C	methyl radical, [CH3] + C[C](C)C1CCN(C(F)(F)F)C1	86.9
C-H	CC(C)(C)C1[CH]N(C(F)(F)F)CC1 + hydrogen atom, [H]	92.8
C-H	CC(C)(C)C1C[CH]N(C(F)(F)F)C1 + hydrogen atom, [H]	93.5
C-N	CC(C)(C)C1CC[N]C1 + F[C](F)F	95.1
C-H	CC(C)(C)[C]1CCN(C(F)(F)F)C1 + hydrogen atom, [H]	95.4
C-H	CC(C)(C)C1[CH]CN(C(F)(F)F)C1 + hydrogen atom, [H]	97.4
C-H	[CH2]C(C)(C)C1CCN(C(F)(F)F)C1 + hydrogen atom, [H]	101.5
C-F	CC(C)(C)C1CCN([C](F)F)C1 + fluorine atom, [F]	124.8

OOCC=CCCl

bond	radicals formed	bond dissociation enthalpy (kcal/mol)
O-O	hydroxyl radical, [OH] + [O]CC=CCCl	44.8
C-O	[O]O + [CH2]C=CCCl	54.7
C-Cl	[CH2]C=CCOO + chlorine atom, [Cl]	69.3
C-H	OOCC=C[CH]Cl + hydrogen atom, [H]	84.8
O-H	[O]OCC=CCCl + hydrogen atom, [H]	86.3
C-C	[CH]=CCOO + [CH2]Cl	99.8
C-H	OOCC=[C]CCl + hydrogen atom, [H]	108.8
C-H	OOC[C]=CCCl + hydrogen atom, [H]	108.9

C=CC1CC(C(=O)O)CO1

bond	radicals formed	bond dissociation enthalpy (kcal/mol)
C-H	C=C[C]1CC(C(=O)O)CO1 + hydrogen atom, [H]	78.8
C-C	C=CC1C[CH]CO1 + O=[C]O	90.0
C-H	C=CC1C[C](C(=O)O)CO1 + hydrogen atom, [H]	90.3
C-H	C=CC1CC(C(=O)O)[CH]O1 + hydrogen atom, [H]	93.2
C-C	vinyl radical, [CH]=C + O=C(O)C1C[CH]OC1	96.3
C-H	C=CC1[CH]C(C(=O)O)CO1 + hydrogen atom, [H]	99.3
C-H	C=[C]C1CC(C(=O)O)CO1 + hydrogen atom, [H]	108.7
C-O	C=CC1CC([C]=O)CO1 + hydroxyl radical, [OH]	109.3
O-H	C=CC1CC(C([O])=O)CO1 + hydrogen atom, [H]	109.3
C-H	[CH]=CC1CC(C(=O)O)CO1 + hydrogen atom, [H]	111.7

CSCC=Cc1cccc(C(N)=O)c1

bond	radicals formed	bond dissociation enthalpy (kcal/mol)
C-S	C[S] + [CH2]C=Cc1cccc(C(N)=O)c1	55.2
C-S	methyl radical, [CH3] + NC(=O)c1cccc(C=CC[S])c1	75.0
C-H	CS[CH]C=Cc1cccc(C(N)=O)c1 + hydrogen atom, [H]	79.1
C-H	[CH2]SCC=Cc1cccc(C(N)=O)c1 + hydrogen atom, [H]	94.1
C-C	[CH2]SC + [CH]=Cc1cccc(C(N)=O)c1	94.6
C-N	CSCC=Cc1cccc([C]=O)c1 + amino radical, [NH2]	98.1
C-C	CSCC=Cc1c[c]ccc1 + N[C]=O	100.5
C-H	CSCC=[C]c1cccc(C(N)=O)c1 + hydrogen atom, [H]	106.2
C-H	CSC[C]=Cc1cccc(C(N)=O)c1 + hydrogen atom, [H]	109.3
C-H	CSCC=Cc1[c]c(C(N)=O)ccc1 + hydrogen atom, [H]	110.0
N-H	CSCC=Cc1cccc(C([NH])=O)c1 + hydrogen atom, [H]	110.4
C-H	CSCC=Cc1cc[c]c(C(N)=O)c1 + hydrogen atom, [H]	111.2
C-H	CSCC=Cc1[c]ccc(C(N)=O)c1 + hydrogen atom, [H]	112.4
C-H	CSCC=Cc1c[c]cc(C(N)=O)c1 + hydrogen atom, [H]	112.8
C-C	[CH]=CCSC + NC(=O)c1c[c]ccc1	117.4